Computed conformers (gas phase, atoms numbered as in the SMILES, hydrogens last, ±0.004 eV):

**CC(C)[C@@H]1CCCNC[C@@H]1C=O**

conformer: shape | energy above the lowest (eV)
1: C1-C2-C4-C5 -55°; C9-C10-C11-O12 -6° | 0.000
2: C1-C2-C4-C5 -173°; C9-C10-C11-O12 6° | 0.010
3: C1-C2-C4-C5 175°; C9-C10-C11-O12 107° | 0.039
4: C1-C2-C4-C5 176°; C9-C10-C11-O12 -177° | 0.064
5: C1-C2-C4-C5 57°; C9-C10-C11-O12 104° | 0.069

**CC(C)[C@@H]1CCCNC[C@H]1C=O**

1: C1-C2-C4-C5 -67°; C9-C10-C11-O12 -107° | 0.000
2: C1-C2-C4-C5 50°; C9-C10-C11-O12 110° | 0.025
3: C1-C2-C4-C5 -46°; C9-C10-C11-O12 122° | 0.030
4: C1-C2-C4-C5 -67°; C9-C10-C11-O12 33° | 0.044
5: C1-C2-C4-C5 53°; C9-C10-C11-O12 -118° | 0.052

**CC(C)[C@@H]1CCCO[C@@]1(C(N)=O)[Si](C)(C)CO[C@@H]1C[C@@H]2CCC[C@@H]21**

1: C1-C2-C4-C5 -126°; O8-C9-C10-N11 13°; C9-C10-N11-H39 -15°; O8-C9-Si13-C14 156°; C9-Si13-C16-O17 66°; C2 on C4 axial; C10 on C9 equatorial; Si13 on C9 axial | 0.000
2: C1-C2-C4-C5 38°; O8-C9-C10-N11 -20°; C9-C10-N11-H39 13°; O8-C9-Si13-C14 52°; C9-Si13-C16-O17 -71° | 0.010
3: C1-C2-C4-C5 60°; O8-C9-C10-N11 -1°; C9-C10-N11-H39 178°; O8-C9-Si13-C14 162°; C9-Si13-C16-O17 61°; C2 on C4 axial; C10 on C9 equatorial; Si13 on C9 axial | 0.019
4: C1-C2-C4-C5 160°; O8-C9-C10-N11 14°; C9-C10-N11-H39 170°; O8-C9-Si13-C14 166°; C9-Si13-C16-O17 65°; C2 on C4 axial; C10 on C9 equatorial; Si13 on C9 axial | 0.161
5: C1-C2-C4-C5 39°; O8-C9-C10-N11 13°; C9-C10-N11-H39 2°; O8-C9-Si13-C14 -162°; C9-Si13-C16-O17 178° | 0.171

**CC(C)[C@@H]1CCCO[C@@H]1C**

1: C1-C2-C4-C5 -62°; C2 on C4 axial; C10 on C9 equatorial | 0.000
2: C1-C2-C4-C5 -149°; C2 on C4 axial; C10 on C9 equatorial | 0.101
3: C1-C2-C4-C5 61° | 0.142
4: C1-C2-C4-C5 -58° | 0.163
5: C1-C2-C4-C5 -84° | 0.190

**CC(C)[C@@H]1CCCO[C@H]1C**

1: C1-C2-C4-C5 -59°; C2 on C4 equatorial; C10 on C9 equatorial | 0.000
2: C1-C2-C4-C5 80°; C2 on C4 equatorial; C10 on C9 equatorial | 0.073
3: C1-C2-C4-C5 -22°; C2 on C4 equatorial; C10 on C9 equatorial | 0.101
4: C1-C2-C4-C5 -164°; C2 on C4 axial; C10 on C9 axial | 0.128
5: C1-C2-C4-C5 -64°; C2 on C4 axial; C10 on C9 axial | 0.212

**CC(C)[C@@H]1CCCO[C@@H]1[Si](C)(C)C**

1: C1-C2-C4-C5 60°; O8-C9-Si10-C11 -51°; C2 on C4 axial; Si10 on C9 equatorial | 0.000
2: C1-C2-C4-C5 36°; O8-C9-Si10-C11 152°; C2 on C4 equatorial; Si10 on C9 axial | 0.114
3: C1-C2-C4-C5 52°; O8-C9-Si10-C11 142°; C2 on C4 equatorial; Si10 on C9 axial | 0.145
4: C1-C2-C4-C5 -148°; O8-C9-Si10-C11 179°; C2 on C4 axial; Si10 on C9 equatorial | 0.148
5: C1-C2-C4-C5 -65°; O8-C9-Si10-C11 -55° | 0.151